Distorted molecules: computed positions (Å) and forces (eV/Å, ±0.009); atoms in the order of the SMILES, hydrogens last

C=CC[C@@H](B(O)O)c1ccccc1

Energy above the relaxed shape: 0.164 eV

{"atoms": ["C", "C", "C", "C", "B", "O", "O", "C", "C", "C", "C", "C", "C", "H", "H", "H", "H", "H", "H", "H", "H", "H", "H", "H", "H", "H"],
 "positions": [[0.581, 1.852, -2.469], [0.108, 2.187, -1.27], [-1.068, 1.541, -0.61], [-0.673, 0.787, 0.682], [-1.957, 0.33, 1.495], [-2.126, -0.921, 2.01], [-2.939, 1.25, 1.706], [0.288, -0.343, 0.412], [-0.088, -1.418, -0.401], [0.784, -2.473, -0.644], [2.052, -2.478, -0.072], [2.439, -1.417, 0.738], [1.563, -0.362, 0.976], [0.114, 1.071, -3.055], [1.446, 2.344, -2.893], [0.609, 2.965, -0.701], [-1.545, 0.853, -1.311], [-1.81, 2.295, -0.346], [-0.163, 1.513, 1.327], [-1.393, -1.502, 1.797], [-3.656, 0.889, 2.231], [-1.072, -1.427, -0.853], [0.471, -3.292, -1.277], [2.731, -3.297, -0.26], [3.424, -1.408, 1.184], [1.906, 0.545, 1.666]],
 "forces": [[0.022, 0.01, 0.004], [-0.001, -0.006, 0.003], [0.008, 0.011, 0.019], [-0.009, 0.017, -0.04], [0.011, -0.051, 0.014], [-0.026, 0.04, 0.005], [-0.005, 0.026, 0.004], [0.019, 0.11, 0.094], [0.002, 0.018, 0.003], [0.007, -0.035, -0.002], [-0.034, 0.013, -0.026], [0.067, 0.1, 0.093], [0.725, 1.895, 1.445], [-0.006, -0.003, -0.01], [-0.012, -0.007, 0.003], [0.0, -0.004, 0.001], [-0.01, -0.01, -0.012], [-0.003, 0.003, -0.002], [0.01, -0.011, -0.003], [0.023, -0.019, -0.009], [-0.011, -0.009, -0.001], [0.013, 0.001, 0.008], [0.003, 0.003, -0.001], [0.003, 0.006, 0.008], [-0.008, -0.005, -0.006], [-0.791, -2.095, -1.591]]}

C#C/C=C\[C@@H](OC=C)C(F)(F)F

Energy above the relaxed shape: 5.016 eV

{"atoms": ["C", "C", "C", "C", "C", "O", "C", "C", "C", "F", "F", "F", "H", "H", "H", "H", "H", "H", "H"],
 "positions": [[2.825, -1.361, -0.516], [2.459, -0.532, 0.1], [1.669, 0.703, 0.612], [0.403, 1.093, 0.626], [-0.411, 0.541, -0.472], [-1.735, 0.26, 0.131], [-2.087, -0.751, 0.96], [-1.115, -1.742, 1.183], [-0.695, 1.402, -1.681], [-1.291, 2.81, -1.297], [0.434, 1.618, -2.351], [-1.622, 0.905, -2.546], [3.215, -2.208, -1.015], [2.359, 1.188, 1.495], [0.11, 1.87, 1.149], [-0.143, -0.566, -0.914], [-2.945, -0.792, 1.257], [-1.36, -2.591, 1.871], [0.122, -1.742, 0.951]],
 "forces": [[5.657, -12.117, -8.161], [-8.466, 14.801, 8.109], [5.474, -1.215, 4.281], [2.425, -3.927, -4.907], [-3.317, -4.239, 0.856], [-1.555, 2.336, -1.016], [14.905, -2.402, -4.059], [0.841, 0.174, 1.043], [-2.096, 3.152, -0.875], [1.985, -4.033, -0.857], [-0.895, 0.156, 0.553], [1.459, 0.556, 1.543], [0.093, -0.051, -0.134], [-1.727, -0.895, -2.308], [-1.612, 3.553, 2.395], [0.322, 2.848, 0.972], [-9.606, -0.024, 3.071], [0.028, 0.886, -0.788], [-3.916, 0.443, 0.284]]}

CP(C)/C=C\C=N\[C@@H]1CO1

Energy above the relaxed shape: 1.609 eV

{"atoms": ["C", "P", "C", "C", "C", "C", "N", "C", "C", "O", "H", "H", "H", "H", "H", "H", "H", "H", "H", "H", "H", "H"],
 "positions": [[1.887, -2.541, 0.082], [1.388, -0.916, 0.781], [1.864, -1.499, 2.367], [-0.409, -1.212, 0.839], [-1.354, -0.391, 0.354], [-1.091, 0.885, -0.299], [-2.072, 1.581, -0.731], [-1.775, 2.807, -1.379], [-1.272, 2.826, -2.749], [-0.422, 3.169, -1.644], [1.419, -3.373, 0.61], [2.97, -2.64, 0.152], [1.61, -2.586, -0.97], [1.294, -2.179, 2.894], [1.394, -0.426, 3.161], [2.835, -1.325, 2.682], [-0.736, -2.14, 1.305], [-2.403, -0.656, 0.431], [-0.059, 1.218, -0.407], [-2.396, 3.624, -1.036], [-1.044, 1.877, -3.217], [-1.519, 3.648, -3.409]],
 "forces": [[-0.183, -0.025, -1.127], [0.176, -0.513, -1.203], [-2.556, 5.865, 3.502], [0.027, -0.047, 0.182], [0.025, 0.003, 0.005], [-0.014, 0.032, -0.018], [0.025, -0.042, 0.006], [0.006, 0.034, 0.006], [0.009, 0.011, 0.013], [-0.016, -0.019, -0.009], [-0.025, 0.07, 0.015], [-0.028, 0.056, 0.03], [0.066, -0.223, -0.124], [-0.75, -2.195, 0.574], [1.106, -2.547, -1.982], [2.098, -0.446, 0.14], [0.002, -0.002, 0.0], [0.022, -0.013, -0.012], [0.008, 0.011, 0.006], [0.002, -0.003, 0.001], [0.002, 0.0, -0.005], [-0.001, -0.01, -0.001]]}

[N-]=[N+]=N/C=C\c1ccncc1

Energy above the relaxed shape: 6.503 eV

{"atoms": ["N", "N", "N", "C", "C", "C", "C", "C", "N", "C", "C", "H", "H", "H", "H", "H", "H"],
 "positions": [[0.85, -0.553, -4.872], [0.66, -0.528, -3.733], [0.414, -0.244, -2.664], [0.746, -1.301, -1.65], [0.612, -1.158, -0.27], [-0.063, -0.273, 0.449], [-0.265, 0.922, 0.033], [-0.907, 1.93, 1.253], [-1.081, 1.829, 2.427], [-0.489, 0.485, 2.755], [-0.179, -0.355, 2.03], [0.994, -2.126, -2.081], [0.768, -2.217, 0.118], [-0.35, 1.481, -0.965], [-1.155, 2.794, 0.669], [-0.621, 0.422, 3.713], [0.247, -1.441, 2.317]],
 "forces": [[-0.12, -0.587, 1.226], [2.012, -0.946, -10.563], [-1.416, 0.26, 10.795], [-2.293, 7.03, 3.113], [1.728, -7.516, -5.149], [-0.374, 1.761, 5.78], [-3.663, 7.218, 1.053], [1.57, 0.893, -10.477], [0.912, -3.066, 4.79], [-5.819, 13.004, 7.129], [6.551, -15.634, -12.756], [1.871, -5.067, -2.294], [0.144, 1.504, 0.125], [0.659, -1.488, 1.519], [-0.587, 0.962, 0.332], [0.011, -0.978, 5.42], [-1.184, 2.647, -0.042]]}

CC(=O)[C@@H](O)/C=C/F

Energy above the relaxed shape: 0.505 eV

{"atoms": ["C", "C", "O", "C", "O", "C", "C", "F", "H", "H", "H", "H", "H", "H", "H"],
 "positions": [[-0.626, -1.836, 0.581], [0.252, -0.72, 0.959], [1.265, -0.882, 1.605], [-0.1, 0.7, 0.499], [0.844, 1.655, 0.883], [-0.352, 0.714, -0.999], [0.412, 1.441, -1.722], [0.234, 1.355, -3.132], [-0.417, -2.169, -0.395], [-1.743, -1.57, 0.626], [-0.395, -2.687, 1.31], [-1.059, 0.908, 0.983], [1.45, 1.085, 1.421], [-1.219, 0.211, -1.364], [1.198, 2.025, -1.424]],
 "forces": [[-1.925, -1.174, 2.332], [0.731, 1.064, -0.095], [0.095, 0.13, 0.135], [-1.088, -0.071, -0.534], [0.682, -1.458, 0.699], [-1.042, -0.812, 2.713], [-0.536, -0.628, -4.711], [0.371, 0.607, 2.041], [0.308, -0.351, -1.291], [1.649, -0.322, -0.01], [-0.52, 1.131, -1.11], [-0.168, 0.108, 0.14], [-0.128, 0.874, -0.331], [-0.151, -0.403, -0.385], [1.72, 1.305, 0.406]]}

O=C(O)C[C@@H]1N[C@@H]1Cl

Energy above the relaxed shape: 3.001 eV

{"atoms": ["O", "C", "O", "C", "C", "N", "C", "Cl", "H", "H", "H", "H", "H", "H"],
 "positions": [[0.178, 1.057, 1.969], [0.799, 1.264, 0.952], [1.657, 2.224, 0.835], [0.316, 0.74, -0.339], [-0.717, -0.361, -0.117], [-0.062, -1.58, 0.215], [-0.916, -1.354, -0.972], [0.035, -1.812, -2.44], [1.978, 2.528, 1.594], [1.156, 0.263, -0.713], [-0.062, 1.476, -1.158], [-1.717, -0.123, 0.467], [-0.879, -2.2, 0.971], [-1.999, -1.954, -0.93]],
 "forces": [[0.812, -0.65, 0.669], [-3.957, 1.064, 0.972], [0.478, -0.811, -5.79], [-2.201, 0.281, -1.509], [-1.092, 7.148, 4.54], [-3.826, -4.015, 3.657], [-2.586, -8.106, -4.308], [-0.83, 0.831, 0.36], [1.703, 1.821, 5.222], [1.555, -1.04, -1.472], [0.884, -0.759, 1.865], [2.41, 0.213, -1.034], [3.556, 2.223, -2.524], [3.095, 1.801, -0.647]]}

CC(=N)OCc1ccc(Cl)cc1

Energy above the relaxed shape: 2.440 eV

{"atoms": ["C", "C", "N", "O", "C", "C", "C", "C", "C", "Cl", "C", "C", "H", "H", "H", "H", "H", "H", "H", "H", "H", "H"],
 "positions": [[2.426, 1.72, -1.639], [1.017, 1.449, -1.364], [0.143, 0.94, -2.222], [0.644, 1.749, -0.108], [-0.695, 1.389, 0.289], [-0.828, 0.062, 0.7], [-1.541, -0.77, -0.047], [-1.66, -2.203, 0.245], [-1.013, -2.647, 1.442], [-1.343, -4.276, 1.87], [-0.352, -1.833, 2.275], [-0.153, -0.423, 1.991], [2.769, 1.43, -2.705], [2.694, 2.771, -1.537], [3.164, 1.109, -1.007], [0.53, 0.692, -3.059], [-1.356, 1.733, -0.443], [-0.833, 2.159, 1.144], [-2.019, -0.548, -1.033], [-2.256, -2.866, -0.381], [-0.023, -2.092, 3.188], [0.274, 0.238, 2.482]],
 "forces": [[3.275, -1.02, -1.228], [-2.771, -1.808, -2.183], [0.197, 1.719, 4.929], [0.725, -0.069, -0.489], [1.161, 5.407, 1.875], [2.347, -2.38, 4.642], [-2.093, -5.08, -2.55], [1.257, 2.144, 1.557], [-2.741, -0.753, -3.24], [0.233, -0.62, 0.377], [1.032, 5.553, -0.994], [-6.788, -7.31, -8.542], [-1.089, 0.438, 1.505], [-0.159, -0.011, 0.278], [-1.335, 0.931, -0.411], [1.553, -0.434, -2.55], [-1.059, -0.046, -1.349], [0.069, -1.407, -0.948], [0.61, 0.614, 1.176], [0.327, 0.194, 0.288], [1.144, -1.568, 2.85], [4.103, 5.506, 5.009]]}

CN(/C=C\O)CCO

Energy above the relaxed shape: 6.098 eV

{"atoms": ["C", "N", "C", "C", "O", "C", "C", "O", "H", "H", "H", "H", "H", "H", "H", "H", "H", "H", "H"],
 "positions": [[1.032, -0.872, -1.431], [0.085, -0.209, -0.632], [-1.114, -0.121, -1.098], [-2.145, 0.744, -0.518], [-2.006, 1.504, 0.503], [0.261, -0.834, 0.823], [0.983, 0.205, 1.746], [0.501, 1.842, 1.47], [2.119, -0.559, -1.06], [1.142, -0.453, -2.357], [0.823, -1.933, -1.523], [-1.389, -0.644, -1.988], [-3.026, 0.668, -0.917], [-1.195, 1.505, 0.804], [-0.889, -0.574, 1.269], [0.617, -1.794, 0.693], [1.014, 0.062, 2.62], [2.278, 0.173, 1.263], [0.727, 1.751, 0.636]],
 "forces": [[3.322, 0.302, 1.566], [5.313, -0.702, 4.649], [-7.967, 3.328, 0.363], [7.329, -4.461, -2.597], [-6.576, 1.713, 0.026], [-5.464, 7.106, 0.694], [4.024, 3.327, -15.695], [-0.716, -4.212, 7.072], [-1.997, -1.508, -0.117], [-0.568, 1.005, -2.74], [0.469, -0.4, 0.062], [-0.259, -0.351, -0.444], [-4.99, -0.131, -2.059], [6.74, 0.362, 2.717], [2.642, -2.146, -1.174], [0.645, -2.004, 0.536], [-0.006, -1.767, 12.293], [-3.714, 0.503, 1.735], [1.772, 0.036, -6.887]]}